**Effects of one substituent, calculated (isolated molecules, 298.15 K, machine-learned potential, ±3 kJ/mol)**

**Bond dissociation enthalpy**

substituent	molecule	product	bond dissociation enthalpy (kJ/mol)
fluoro	FCCCCCC(F)(F)F	[CH2]F + [CH2]CCCC(F)(F)F	384.4
formyl	O=CCCCCCC(F)(F)F	[CH2]C=O + [CH2]CCCC(F)(F)F	346.0
bromo	FC(F)(F)CCCCCBr	[CH2]CCCC(F)(F)F + [CH2]Br	375.4
ethyl	CCCCCCCC(F)(F)F	[CH2]CC + [CH2]CCCC(F)(F)F	369.7
nitro	O=[N+]([O-])CCCCCC(F)(F)F	[CH2][N+](=O)[O-] + [CH2]CCCC(F)(F)F	378.9
methylsulfonyl	CS(=O)(=O)CCCCCC(F)(F)F	[CH2]S(C)(=O)=O + [CH2]CCCC(F)(F)F	385.4
tert-butyl	CC(C)(C)CCCCCC(F)(F)F	[CH2]C(C)(C)C + [CH2]CCCC(F)(F)F	371.7
H	CCCCCC(F)(F)F	[CH3] + [CH2]CCCC(F)(F)F	374.6
isopropyl	CC(C)CCCCCC(F)(F)F	[CH2]C(C)C + [CH2]CCCC(F)(F)F	370.0
cyclopropyl	FC(F)(F)CCCCCC1CC1	[CH2]CCCC(F)(F)F + [CH2]C1CC1	361.3
benzyl	FC(F)(F)CCCCCCc1ccccc1	[CH2]CCCC(F)(F)F + [CH2]Cc1ccccc1	375.1
cyano	N#CCCCCCC(F)(F)F	[CH2]C#N + [CH2]CCCC(F)(F)F	348.0

**Hydration of the carbonyl group with O**

substituent	molecule	product	reaction enthalpy (kJ/mol)
cyano	CC(C)(C)CC(=O)c1cccc(C#N)c1	CC(C)(C)CC(O)(O)c1cccc(C#N)c1	-7.8
acetoxy	CC(=O)Oc1cccc(C(=O)CC(C)(C)C)c1	CC(=O)Oc1cccc(C(O)(O)CC(C)(C)C)c1	-8.1
acetamido	CC(=O)Nc1cccc(C(=O)CC(C)(C)C)c1	CC(=O)Nc1cccc(C(O)(O)CC(C)(C)C)c1	-5.0
fluoro	CC(C)(C)CC(=O)c1cccc(F)c1	CC(C)(C)CC(O)(O)c1cccc(F)c1	-5.8
nitro	CC(C)(C)CC(=O)c1cccc([N+](=O)[O-])c1	CC(C)(C)CC(O)(O)c1cccc([N+](=O)[O-])c1	-7.3
methoxy	COc1cccc(C(=O)CC(C)(C)C)c1	COc1cccc(C(O)(O)CC(C)(C)C)c1	-3.2
methylthio	CSc1cccc(C(=O)CC(C)(C)C)c1	CSc1cccc(C(O)(O)CC(C)(C)C)c1	-4.8
aminomethyl	CC(C)(C)CC(=O)c1cccc(CN)c1	CC(C)(C)CC(O)(O)c1cccc(CN)c1	-4.0
methoxycarbonyl	COC(=O)c1cccc(C(=O)CC(C)(C)C)c1	COC(=O)c1cccc(C(O)(O)CC(C)(C)C)c1	-4.4
chloro	CC(C)(C)CC(=O)c1cccc(Cl)c1	CC(C)(C)CC(O)(O)c1cccc(Cl)c1	-6.8
carbamoyl	CC(C)(C)CC(=O)c1cccc(C(N)=O)c1	CC(C)(C)CC(O)(O)c1cccc(C(N)=O)c1	-4.1
bromo	CC(C)(C)CC(=O)c1cccc(Br)c1	CC(C)(C)CC(O)(O)c1cccc(Br)c1	-6.8